Heats of reaction (computed, gas phase, 298.15 K, from a machine-learned potential, ±3 kJ/mol)

| reaction | type | reaction enthalpy (kJ/mol) | Gibbs energy of reaction (kJ/mol) |
| --- | --- | --- | --- |
| C=Cc1cc(Cl)cc(C=CCSC)c1 + Cl (hydrogen chloride) → C=Cc1cccc(C=CCSC)c1 + ClCl (chlorine) | reverse of the chlorination of the aromatic ring | 123.3 | 121.0 |
| C=Cc1cccc(C=CC(Cl)SC)c1 + Cl (hydrogen chloride) → C=Cc1cccc(C=CCSC)c1 + ClCl (chlorine) | reverse of the chlorination of a saturated carbon | 117.3 | 113.9 |
| C=Cc1cccc(CCCSC)c1 → C=Cc1cccc(C=CCSC)c1 + [H][H] (hydrogen) | reverse of the hydrogenation of the C=C bond | 108.8 | 70.0 |
| CSCC=Cc1cccc(C(Br)CBr)c1 → C=Cc1cccc(C=CCSC)c1 + BrBr (bromine) | reverse of the addition of bromine to the C=C bond | 111.7 | 60.8 |
| C=Cc1cccc(CC(Br)C[N+](=O)[O-])c1 → C=Cc1cccc(C=CC[N+](=O)[O-])c1 + Br (hydrogen bromide) | reverse of the addition of hydrogen bromide to the C=C bond | 62.2 | 12.5 |
| C=CC[N+](=O)[O-] + C=Cc1cccc(C)c1 → C=Cc1cccc(C=CC[N+](=O)[O-])c1 + C (methane) | reverse of the exchange of groups with methane | -30.3 | -17.4 |
| C=Cc1cccc(C=CC[N+](=O)[O-])c1Cl + Cl (hydrogen chloride) → C=Cc1cccc(C=CC[N+](=O)[O-])c1 + ClCl (chlorine) | reverse of the chlorination of the aromatic ring | 116.2 | 111.7 |
| C=Cc1cccc(CCC[N+](=O)[O-])c1 → C=Cc1cccc(C=CC[N+](=O)[O-])c1 + [H][H] (hydrogen) | reverse of the hydrogenation of the C=C bond | 120.3 | 81.0 |
| BrCC(Br)c1cccc(C=CCc2ccccc2)c1 → C=Cc1cccc(C=CCc2ccccc2)c1 + BrBr (bromine) | reverse of the addition of bromine to the C=C bond | 112.0 | 60.6 |
| CCc1cccc(C=CCc2ccccc2)c1 → C=Cc1cccc(C=CCc2ccccc2)c1 + [H][H] (hydrogen) | reverse of the hydrogenation of the C=C bond | 117.9 | 82.0 |
| C=Cc1cc(C=CCc2ccccc2)ccc1[N+](=O)[O-] + O (water) → C=Cc1cccc(C=CCc2ccccc2)c1 + O[N+](=O)[O-] (nitric acid) | reverse of the nitration of the aromatic ring with nitric acid | 113.5 | 105.1 |
| BrCCc1cccc(C=CCc2ccccc2)c1 → C=Cc1cccc(C=CCc2ccccc2)c1 + Br (hydrogen bromide) | reverse of the addition of hydrogen bromide to the C=C bond | 63.9 | 18.4 |